Geometry, calculated (isolated molecules, Å, at the energy minimum)

17
C5H7NO2S2
S 0.267 -2.620 0.684
H 0.842 2.582 1.290
C -1.748 0.668 0.919
H -1.773 1.637 0.421
H 0.960 -1.048 -3.741
C 0.846 -0.916 -2.676
C 0.543 -1.430 -0.573
H -1.900 -0.125 0.185
S 0.912 0.641 -1.969
O 0.753 2.071 0.482
C 0.629 0.722 0.842
H 1.448 0.416 1.498
H -2.530 0.624 1.670
N 0.650 -1.908 -1.854
C 0.664 -0.073 -0.427
H -0.045 -1.727 1.632
O -0.519 0.485 1.616
SMILES: CO[C@H](O)c1scnc1S

20
C8H9NO2
H -3.543 -0.781 1.495
H 4.052 -0.276 -0.787
N -1.392 -0.037 0.366
O -2.576 1.756 -0.348
H 2.378 1.822 -1.546
H 4.281 -2.436 0.304
C 1.675 1.188 -1.034
O 0.825 -0.532 0.106
C 3.193 -0.754 -0.335
H -4.306 0.822 1.405
C 3.322 -1.943 0.265
H -0.317 2.267 -1.153
C -2.547 0.691 0.233
C -0.167 0.355 -0.143
H -4.421 -0.280 0.039
C 0.277 1.433 -0.838
C 1.969 -0.005 -0.451
C -3.771 0.060 0.844
H 2.477 -2.440 0.720
H -1.410 -0.912 0.858
SMILES: C=Cc1ccc(NC(C)=O)o1

53
C18H30N2O2S
C -0.053 0.024 -4.105
H -3.367 1.447 -0.316
C -0.544 -1.442 2.947
H 1.734 -1.961 0.473
C -1.207 -0.076 3.113
S -1.462 2.322 -1.025
C -2.714 -1.797 3.997
H 2.969 -1.164 -2.116
C 1.704 1.420 -0.430
H -3.562 2.289 -1.756
H 2.916 1.171 -2.752
H 1.231 -1.130 4.089
H 0.380 -0.850 0.395
C 1.052 1.595 -1.811
H -1.940 0.741 -3.365
C -1.249 -2.273 4.020
H 2.767 -0.574 2.272
C 0.972 -1.443 3.072
H -3.126 -1.735 5.002
C 2.248 -0.523 -4.802
H 3.265 -0.041 -0.069
H -3.339 -2.496 3.442
H 1.103 2.631 -2.155
N 2.897 -1.315 -5.341
C -2.690 -0.414 3.300
H -0.404 -0.054 -5.133
O -1.419 3.558 -1.744
C 1.941 0.682 -2.676
H 1.229 -1.216 -1.909
C 1.691 -0.536 2.076
C 2.215 -0.044 -0.370
H 1.343 -2.466 2.959
H -1.034 0.606 2.282
N -2.967 1.678 -1.214
H -0.151 -0.967 -3.659
C 1.449 -0.914 0.622
H 1.493 1.398 -4.647
O -1.167 2.268 0.374
H -3.222 0.348 3.866
H -0.814 2.018 -3.815
C -0.420 1.154 -1.891
C 1.415 0.456 -4.097
H -3.173 -0.482 2.323
H -0.795 -2.045 4.988
H -0.809 0.396 4.017
C -0.893 1.037 -3.340
H 1.026 1.659 0.383
H 2.544 2.112 -0.362
H -0.576 0.209 -1.365
H -0.829 -1.843 1.967
C 2.107 -0.570 -1.816
H 1.385 0.500 2.243
H -1.149 -3.346 3.860
SMILES: N#C[C@H]1CC[C@H](S(N)(=O)=O)[C@H]2C[C@@H](CCCC3CCCC3)C[C@H]21

38
C15H22S
H 0.341 1.781 -0.226
H 1.381 -0.657 -1.723
C -0.439 -0.559 2.957
C -1.600 -0.146 0.881
C 1.312 -0.045 -0.819
H 3.036 3.032 -2.544
S -1.210 0.768 -1.708
C -1.678 -1.526 0.677
H -3.966 1.324 -1.184
H -1.460 -4.445 2.262
H 2.488 3.089 -0.878
H 1.199 1.484 -3.132
C -0.520 -1.926 2.739
H 0.823 -0.651 -0.057
C -1.146 -2.426 1.593
H -2.137 -1.902 -0.229
C 2.711 0.364 -0.364
H -0.256 -4.286 0.990
C 1.148 2.050 -2.196
H -4.210 0.628 0.429
C 3.402 1.222 -1.417
C -1.215 -3.907 1.347
H -1.967 -4.146 0.598
C -0.982 0.330 2.032
C 0.467 1.186 -1.137
H -0.098 -2.615 3.459
H -3.747 -0.408 -0.923
C -2.142 0.820 -0.139
H 3.304 -0.524 -0.141
H 4.389 1.531 -1.071
H 0.544 2.936 -2.391
H 2.630 0.931 0.569
H -0.919 1.397 2.203
H -2.033 1.832 0.256
H 0.045 -0.182 3.847
C 2.558 2.444 -1.759
H 3.554 0.624 -2.321
C -3.608 0.576 -0.478
SMILES: Cc1cccc([C@H](C)SC2CCCCC2)c1